Computed positions (Å), a relaxed molecule. Atoms in no particular order

atom  x (Å)   y (Å)   z (Å)
H1    0.122   -1.961  1.161
C2    2.617   -1.437  -0.972
C3    -2.254  1.448   3.056
C4    -0.969  -0.318  1.813
H5    3.200   -1.913  -0.193
C6    1.138   -0.210  -2.972
C7    1.645   -0.502  -0.626
O8    -3.162  0.692   3.306
C9    1.359   -0.178  0.821
S10   -1.615  2.136   0.610
H11   -0.228  1.621   2.423
H12   3.611   -2.486  -2.558
H13   -2.222  2.464   3.483
H14   0.148   0.837   -1.375
H15   -2.616  0.173   -0.355
H16   -3.403  1.689   -0.843
H17   2.292   -1.394  -4.346
C18   -1.145  1.142   2.079
C19   2.851   -1.760  -2.305
C20   0.905   0.108   -1.640
H21   2.210   -0.494  1.429
H22   1.253   0.901   0.939
H23   -3.740  0.999   0.757
H24   -1.814  -0.937  2.085
C25   -2.979  1.137   -0.008
C26   2.111   -1.147  -3.310
H27   0.562   0.275   -3.749
C28   0.122   -0.885  1.292

Bonds of each atom but hydrogen, with their lengths:
C2: H5 1.083, C7 1.392, C19 1.391
C3: O8 1.208, H13 1.103, C18 1.509
C4: C18 1.494, H24 1.082, C28 1.335
C6: C20 1.389, C26 1.392, H27 1.082
C7: C2 1.392, C9 1.510, C20 1.396
O8: C3 1.208
C9: C7 1.510, H21 1.093, H22 1.091, C28 1.501
S10: C18 1.835, C25 1.800
C18: C3 1.509, C4 1.494, S10 1.835, H11 1.090
C19: C2 1.391, H12 1.081, C26 1.390
C20: C6 1.389, C7 1.396, H14 1.084
C25: S10 1.800, H15 1.087, H16 1.087, H23 1.088
C26: C6 1.392, H17 1.080, C19 1.390
C28: H1 1.084, C4 1.335, C9 1.501

Double bonds: C3=O8, C4=C28
Aromatic bonds: C2:C7, C2:C19, C6:C20, C6:C26, C7:C20, C19:C26

SMILES: CS[C@@H](C=O)/C=C\Cc1ccccc1

Atoms in the order of the SMILES: C25, S10, C18, C3, O8, C4, C28, C9, C7, C20, C6, C26, C19, C2